Geometry, computed (gas phase, Å, at the energy minimum)

Cl[C@@H]1C[C@@H](CC[C@@H]2CCOC2)C[C@@H]2CCOCC[C@@H]21, C16H27ClO2:

Rotational constants (GHz): 0.682, 0.150, 0.132

46
C16H27ClO2
H 2.18 -0.60 0.60
H -0.95 -0.21 -4.75
H 1.37 0.60 -3.77
Cl -3.42 -1.30 -0.45
H -0.07 -1.66 4.85
H 2.61 0.74 2.71
H -3.30 1.00 -1.68
C 0.96 -1.53 4.51
H -3.16 0.37 -4.08
H -1.16 -1.76 -0.67
O 1.66 -0.76 5.49
C 0.38 0.93 -3.44
H 0.46 2.00 -3.23
H -1.49 -0.47 1.45
O -1.66 1.72 -4.53
H 3.22 -0.88 3.11
H 1.64 1.08 -1.07
C -2.36 1.11 -2.23
H 1.43 -2.51 4.42
H -1.88 2.02 -1.86
H 0.32 0.03 3.20
H 0.52 -0.80 -2.18
H -0.10 -2.09 1.98
H -0.06 1.08 -5.53
C -1.70 -0.81 -0.66
H 1.60 -2.48 2.04
C -1.49 -0.12 -2.01
H -1.80 0.98 0.50
C 1.07 -0.77 3.20
C 0.89 -1.65 1.97
C -1.24 0.04 0.51
C 0.26 0.31 0.41
C 2.45 -0.13 3.35
C 2.48 0.21 4.83
H -1.76 -0.86 -2.77
C -0.58 0.81 -4.62
C -2.73 1.31 -3.70
H 2.06 1.21 5.01
C 0.56 0.95 -0.95
H 0.51 1.05 1.18
C 1.13 -0.92 0.65
H 3.48 0.18 5.26
H 0.13 1.96 -0.97
H -3.48 2.09 -3.79
C 0.02 0.17 -2.15
H 1.00 -1.64 -0.17

Cl[C@@H]1C[C@@H](CC[C@H]2CCOC2)C[C@@H]2CCOCC[C@@H]21, C16H27ClO2:

Rotational constants (GHz): 0.552, 0.181, 0.168

46
C16H27ClO2
C -0.73 2.16 -0.96
C -0.39 -0.41 -4.68
H -1.28 1.46 -4.06
H 1.47 0.91 0.16
C -0.63 -1.48 3.65
C 0.68 -0.23 1.80
H 0.56 -2.68 4.96
H -1.75 2.01 1.59
H -1.22 -2.28 3.20
C 0.60 0.95 0.82
C -1.89 -0.08 1.96
H -2.81 1.16 0.47
O 0.96 -0.02 -4.97
C 1.86 -2.47 2.00
H 1.34 2.32 -1.57
H 0.66 0.02 -2.21
H 0.14 -2.08 0.76
H -0.80 0.06 -0.53
H -0.38 -1.44 -4.30
H 2.42 0.66 -3.70
H 1.42 1.92 -4.45
C 1.03 -1.55 1.11
H -0.50 0.63 3.32
C -0.69 1.00 0.02
H 1.64 -1.34 0.23
H 2.21 -3.32 1.42
H 1.52 -0.00 2.46
C 1.40 0.92 -4.00
C -0.88 0.55 -3.61
H -1.71 2.16 -1.46
C 0.40 0.87 -2.85
C -0.57 -0.27 2.70
H -0.67 3.10 -0.40
C -1.86 1.10 1.00
H 1.47 -1.35 4.25
H -1.16 -1.17 4.56
H 2.74 -1.92 2.36
H 0.20 2.99 -2.71
O 1.17 -3.04 3.09
C 0.36 2.15 -2.03
C 0.70 -2.10 4.05
Cl -2.43 -1.54 1.04
H -1.66 0.11 -2.98
H -2.68 0.06 2.70
H 0.68 1.89 1.39
H -0.97 -0.38 -5.59